Conformers of CC(C)c1cccc(/C=C\CS(C)(=O)=O)c1, calculated (gas phase, atoms numbered as in the SMILES, hydrogens last, ±0.4 kJ/mol)

conformer	shape	energy above the lowest (kJ/mol)
1	C1-C2-C4-C5 126°; C7-C8-C9-C10 -133°; C9-C10-C11-S12 -113°; C10-C11-S12-C13 -177°	0.00
2	C1-C2-C4-C5 -112°; C7-C8-C9-C10 -129°; C9-C10-C11-S12 109°; C10-C11-S12-C13 -66°	2.74
3	C1-C2-C4-C5 -116°; C7-C8-C9-C10 -133°; C9-C10-C11-S12 114°; C10-C11-S12-C13 -67°	2.76
4	C1-C2-C4-C5 126°; C7-C8-C9-C10 55°; C9-C10-C11-S12 105°; C10-C11-S12-C13 -66°	3.57
5	C1-C2-C4-C5 -60°; C7-C8-C9-C10 52°; C9-C10-C11-S12 108°; C10-C11-S12-C13 -66°	3.63